Relaxed molecules: calculated positions (Å); atoms in the order of the SMILES, hydrogens last

COC(=O)c1ccc(-c2ccc(C#N)cc2)s1:

Bonds of each atom but hydrogen, with their lengths:
C1: O2 1.434, H18 1.086, H19 1.083, H20 1.086
O2: C1 1.434, C3 1.342
C3: O2 1.342, O4 1.206, C5 1.469
O4: C3 1.206
C5: C3 1.469, C6 1.371, S17 1.714
C6: C5 1.371, C7 1.411, H21 1.078
C7: C6 1.411, C8 1.376, H22 1.081
C8: C7 1.376, C9 1.464, S17 1.719
C9: C8 1.464, C10 1.399, C16 1.399
C10: C9 1.399, C11 1.385, H23 1.081
C11: C10 1.385, C12 1.396, H24 1.080
C12: C11 1.396, C13 1.433, C15 1.396
C13: C12 1.433, N14 1.159
N14: C13 1.159
C15: C12 1.396, C16 1.385, H25 1.080
C16: C9 1.399, C15 1.385, H26 1.081
S17: C5 1.714, C8 1.719

Angles: C1–O2–C3 114°, O2–C3–O4 124°, O2–C3–C5 112°, O4–C3–C5 124°, C3–C5–C6 125°, C3–C5–S17 123°, C6–C5–S17 112°, C5–C6–C7 112°, C6–C7–C8 113°, C7–C8–C9 128°, C7–C8–S17 111°, C9–C8–S17 121°, C8–C9–C10 121°, C8–C9–C16 120°, C10–C9–C16 119°, C9–C10–C11 121°, C10–C11–C12 120°, C11–C12–C13 120°, C11–C12–C15 120°, C13–C12–C15 120°, C12–C13–N14 180°, C12–C15–C16 120°, C9–C16–C15 121°, C5–S17–C8 92°

C1: at (0.687, -1.824, 5.157)
O2: at (0.505, -1.341, 3.819)
C3: at (-0.776, -1.141, 3.471)
O4: at (-1.715, -1.340, 4.201)
C5: at (-0.891, -0.647, 2.092)
C6: at (-2.066, -0.336, 1.457)
C7: at (-1.858, 0.110, 0.135)
C8: at (-0.529, 0.129, -0.221)
C9: at (0.048, 0.523, -1.508)
C10: at (1.275, 0.009, -1.940)
C11: at (1.810, 0.382, -3.162)
C12: at (1.116, 1.276, -3.980)
C13: at (1.662, 1.659, -5.248)
N14: at (2.103, 1.969, -6.274)
C15: at (-0.109, 1.797, -3.561)
C16: at (-0.632, 1.426, -2.333)
S17: at (0.468, -0.395, 1.078)
H18: at (0.237, -2.807, 5.264)
H19: at (1.759, -1.875, 5.301)
H20: at (0.231, -1.141, 5.868)
H21: at (-3.025, -0.439, 1.939)
H22: at (-2.655, 0.380, -0.543)
H23: at (1.806, -0.702, -1.322)
H24: at (2.756, -0.021, -3.492)
H25: at (-0.638, 2.495, -4.193)
H26: at (-1.568, 1.853, -2.002)

COC(CC=O)OC:

Bonds of each atom but hydrogen, with their lengths:
C1: O2 1.422, H9 1.091, H10 1.085, H11 1.091
O2: C1 1.422, C3 1.403
C3: O2 1.403, C4 1.521, O7 1.395, H12 1.097
C4: C3 1.521, C5 1.502, H13 1.092, H14 1.087
C5: C4 1.502, O6 1.207, H15 1.105
O6: C5 1.207
O7: C3 1.395, C8 1.419
C8: O7 1.419, H16 1.085, H17 1.093, H18 1.090

Angles: C1–O2–C3 115°, O2–C3–C4 113°, O2–C3–O7 113°, C4–C3–O7 107°, C3–C4–C5 110°, C4–C5–O6 124°, C3–O7–C8 113°

C1: at (0.315, -1.321, 1.251)
O2: at (0.273, -1.099, -0.153)
C3: at (-0.081, 0.206, -0.529)
C4: at (0.861, 1.261, 0.030)
C5: at (2.289, 0.895, -0.256)
O6: at (3.149, 0.823, 0.588)
O7: at (-1.368, 0.559, -0.122)
C8: at (-2.369, -0.249, -0.720)
H9: at (1.180, -0.836, 1.706)
H10: at (0.400, -2.394, 1.384)
H11: at (-0.597, -0.965, 1.732)
H12: at (-0.029, 0.179, -1.624)
H13: at (0.631, 2.208, -0.463)
H14: at (0.716, 1.386, 1.100)
H15: at (2.527, 0.684, -1.314)
H16: at (-3.326, 0.145, -0.393)
H17: at (-2.307, -0.197, -1.810)
H18: at (-2.273, -1.290, -0.411)